## Effects of one substituent (calculated, isolated molecules, 298.15 K, ±0.5 kcal/mol)

### Bond dissociation enthalpy

substituent	molecule	product	bond dissociation enthalpy (kcal/mol)
4-methylphenyl	Cc1ccc(CC(CN)CO)cc1	Cc1ccc([CH]C(CN)CO)cc1 + [H]	88.1
dimethylamino	CN(C)CC(CN)CO	CN(C)[CH]C(CN)CO + [H]	92.7
dimethylphosphino	CP(C)CC(CN)CO	CP(C)[CH]C(CN)CO + [H]	95.0
chloromethyl	NCC(CO)CCCl	NCC([CH]CCl)CO + [H]	96.2
isopropyl	CC(C)CC(CN)CO	CC(C)[CH]C(CN)CO + [H]	98.4
ethyl	CCCC(CN)CO	CC[CH]C(CN)CO + [H]	98.5
methoxymethyl	COCCC(CN)CO	COC[CH]C(CN)CO + [H]	99.1
propargyl	C#CCCC(CN)CO	C#CC[CH]C(CN)CO + [H]	99.2
H	CC(CN)CO	[CH2]C(CN)CO + [H]	101.6

### Deprotonation enthalpy

substituent	molecule	product	deprotonation enthalpy (kcal/mol)
4-(trifluoromethyl)phenyl	CSCC(O)c1ccc(C(F)(F)F)cc1	CSCC([O-])c1ccc(C(F)(F)F)cc1	355.9
2-furyl	CSCC(O)c1ccco1	CSCC([O-])c1ccco1	363.1
allyl	C=CCC(O)CSC	C=CCC([O-])CSC	365.6
trimethylsilyl	CSCC(O)[Si](C)(C)C	CSCC([O-])[Si](C)(C)C	366.5
ethyl	CCC(O)CSC	CCC([O-])CSC	369.4
H	CSCCO	CSCC[O-]	371.4

substituent	molecule	product	deprotonation enthalpy (kcal/mol)
4-nitrophenyl	C=CCc1cc(-c2ccc([N+](=O)[O-])cc2)[nH]n1	C=CCc1cc(-c2ccc([N+](=O)[O-])cc2)[n-]n1	333.4
cyanomethyl	C=CCc1cc(CC#N)[nH]n1	C=CCc1cc(CC#N)[n-]n1	341.4
2-thienyl	C=CCc1cc(-c2cccs2)[nH]n1	C=CCc1cc(-c2cccs2)[n-]n1	343.6
acetamido	C=CCc1cc(NC(C)=O)[nH]n1	C=CCc1cc(NC(C)=O)[n-]n1	344.5
hydroxy	C=CCc1cc(O)[nH]n1	C=CCc1cc(O)[n-]n1	347.1
benzyl	C=CCc1cc(Cc2ccccc2)[nH]n1	C=CCc1cc(Cc2ccccc2)[n-]n1	349.1
H	C=CCc1cc[nH]n1	C=CCc1cc[n-]n1	352.9